# Calculated proton affinities of C=C(C)NC(=O)NS(C)=O (isolated molecules, 298.15 K, ±0.5 kcal/mol)

ion formed: atom | proton affinity (kcal/mol)
C=C(C)NC(=[OH+])NS(C)=O: O | 216.3
C=C(C)NC(=O)NS(C)=[OH+]: O | 213.2